## Calculated geometry (isolated molecules, Å, at the energy minimum)

35
C15H11Cl2FN2O3S
C -0.8693 -1.0726 3.5015
C 3.5739 0.6297 -3.5675
Cl 0.5479 0.5768 5.1972
S -1.6874 1.1640 0.6932
O 0.1878 -1.5454 1.4204
C -0.7604 1.0749 -1.9326
C 0.1733 0.7275 -2.9113
C -2.1601 0.3352 4.5580
H 3.2659 1.6579 -3.7510
C 1.3363 0.0350 -2.5958
C 0.6001 0.0109 -0.2675
C -3.0790 0.0794 0.2939
C -0.8052 -0.0699 4.4115
Cl -2.7382 1.5736 5.5564
H 1.1255 -1.7359 3.2744
H -2.7445 -0.9541 0.2691
O 1.5194 0.2021 1.9358
H 1.9112 -0.2727 -4.6106
C -1.9359 1.7980 -2.3208
H -3.7879 0.2049 1.1092
C 0.8455 -0.4003 1.1490
H -0.0151 1.0094 -3.9384
N -2.8869 2.3613 -2.6672
C 0.1540 -1.8963 2.8144
F 2.6113 -0.9855 -0.9101
C 1.5142 -0.3002 -1.2594
O -2.1518 -1.2691 3.1411
H -0.1144 -2.9481 2.8349
H 4.3115 0.3538 -4.3189
H 4.0518 0.5877 -2.5904
N -2.9695 -0.3642 3.8083
H 2.7057 -1.3392 -3.4647
C -0.5607 0.7138 -0.5930
H -3.5415 0.3714 -0.6447
C 2.3729 -0.3136 -3.6244
SMILES: CCc1cc(C#N)c(SC)c(C(=O)OCc2onc(Cl)c2Cl)c1F